Geometry and vibrations (computed, gas phase, Å, at the energy minimum):

CC(C)(C)C(=O)[C@]1(C)[C@@H](Br)CCC[C@H]1B(O)O, C12H22BBrO3

Vibrational wavenumbers, cm⁻¹: 48, 56, 68, 85, 97, 134, 150, 174, 214, 218, 223, 239, 263, 272, 284, 292, 296, 310, 328, 366, 378, 381, 390, 408, 422, 473, 510, 522, 540, 581, 592, 632, 675, 710, 724, 756, 803, 825, 863, 870, 894, 948, 951, 960, 968, 969, 997, 1003, 1036, 1041, 1049, 1072, 1092, 1099, 1106, 1133, 1151, 1182, 1201, 1211, 1233, 1248, 1261, 1273, 1280, 1313, 1330, 1355, 1370, 1382, 1386, 1393, 1394, 1401, 1414, 1428, 1431, 1486, 1490, 1492, 1496, 1497, 1503, 1508, 1515, 1522, 1523, 1536, 1705, 2991, 3019, 3032, 3035, 3040, 3042, 3062, 3077, 3082, 3101, 3105, 3106, 3109, 3114, 3124, 3136, 3147, 3154, 3159, 3195, 3753, 3848
Zero-point energy: 211.3 kcal/mol
Entropy at 298.15 K (vibrations below 60 cm^-1 counted as 60): 572.0 J/(mol K)
Rotational constants (GHz): 0.474, 0.331, 0.247

39
C12H22BBrO3
H -2.73 -0.58 -2.62
H -1.04 1.64 -1.34
H 1.91 1.32 2.59
H 1.84 -0.71 2.26
H 1.23 2.87 2.14
O 2.57 -1.40 -2.18
H 3.22 0.66 -0.96
C -1.01 -0.83 0.31
C 0.92 -1.13 1.86
H -3.56 -1.54 0.14
H 1.97 2.61 -0.18
H -3.55 0.03 0.95
H 3.17 -0.07 0.62
H 2.69 -2.25 -2.62
H -0.98 -0.70 -2.45
H -4.21 -0.12 -0.69
O 1.00 -2.70 -1.04
C -2.06 -0.17 -0.62
C -1.94 -0.91 -1.96
H -2.77 1.57 -1.62
H -2.03 -1.99 -1.82
C 0.33 -0.21 0.79
Br -1.16 1.24 2.79
H 0.22 -1.26 2.68
H 0.81 0.53 -1.19
H 3.35 2.36 0.88
C 2.61 0.56 -0.06
H -2.18 1.92 -0.00
C -3.44 -0.47 -0.01
C 2.39 1.93 0.57
O -1.21 -2.00 0.58
C 1.29 -0.13 -0.45
C -1.99 1.33 -0.90
C 1.45 1.87 1.77
B 1.60 -1.49 -1.22
C 0.16 1.21 1.33
H 0.30 -2.72 -0.39
H 1.15 -2.11 1.46
H -0.30 1.84 0.58

CC(C)(C)C(=O)[C@H]1CC[C@H]2CCNC[C@H]2[C@H]1Nc1nc[nH]n1, C16H27N5O

Vibrational wavenumbers, cm⁻¹: 20, 33, 50, 64, 73, 99, 112, 164, 169, 184, 198, 209, 216, 242, 265, 278, 294, 302, 315, 324, 348, 364, 383, 386, 408, 420, 460, 478, 484, 506, 515, 568, 579, 620, 639, 661, 714, 724, 766, 777, 810, 825, 832, 854, 860, 862, 891, 898, 935, 953, 958, 968, 976, 991, 992, 998, 1006, 1017, 1040, 1047, 1052, 1076, 1090, 1098, 1100, 1127, 1140, 1153, 1168, 1181, 1187, 1192, 1215, 1239, 1254, 1265, 1267, 1272, 1289, 1297, 1300, 1307, 1317, 1337, 1349, 1362, 1371, 1373, 1384, 1389, 1395, 1398, 1403, 1412, 1420, 1431, 1441, 1472, 1480, 1483, 1485, 1491, 1494, 1494, 1495, 1498, 1509, 1511, 1515, 1516, 1528, 1529, 1614, 1740, 2934, 2993, 3016, 3026, 3028, 3030, 3031, 3033, 3035, 3038, 3043, 3053, 3072, 3076, 3081, 3085, 3102, 3104, 3108, 3112, 3121, 3128, 3143, 3268, 3529, 3581, 3691
Zero-point energy: 272.3 kcal/mol
Entropy at 298.15 K (vibrations below 60 cm^-1 counted as 60): 613.6 J/(mol K)
Rotational constants (GHz): 0.340, 0.231, 0.167

49
C16H27N5O
H 1.53 -3.76 0.07
C -0.09 -3.00 -1.15
C 1.30 -3.59 -0.98
H 1.58 0.55 1.41
N -0.71 1.16 5.16
H 1.35 -4.55 -1.49
C 0.90 -0.81 -0.03
C -1.11 3.42 -1.51
C 1.66 -0.23 -1.24
C 0.90 2.10 -0.75
H -2.02 1.39 0.97
H 0.29 -2.10 -3.11
C -0.41 -2.79 -2.64
H -0.94 -4.14 0.49
N -0.17 -0.25 2.10
C 0.53 1.60 4.89
H 1.79 -0.99 -2.02
C 0.06 1.63 0.44
H 1.10 2.21 5.56
C -1.11 -3.98 -0.57
H -0.02 0.75 -2.18
H -1.67 0.97 -0.71
N -1.77 3.05 -0.27
C 0.61 0.30 0.99
H -1.41 -2.39 -2.76
C -0.30 -1.64 -0.45
H 0.61 4.22 -0.55
H -2.13 -3.60 -0.69
N 0.92 1.16 3.70
H 1.93 2.26 -0.39
O -1.44 -1.27 -0.22
H -1.36 2.73 -2.33
H -1.09 -0.55 1.83
C 0.39 3.44 -1.28
H -2.78 3.12 -0.38
H 2.66 0.04 -0.91
C 0.98 1.01 -1.81
H 0.91 3.69 -2.21
H 1.55 1.37 -2.67
H -0.34 -3.74 -3.16
N -1.18 0.42 4.12
C -1.43 1.68 0.10
C -0.16 0.44 3.28
H 2.09 -2.96 -1.40
H -1.27 1.32 5.97
H 0.19 2.36 1.25
H 1.57 -1.51 0.47
H -1.03 -4.94 -1.08
H -1.45 4.42 -1.81